Bond dissociation enthalpy by substituent, computed (gas phase, 298.15 K, from a machine-learned potential, ±2 kJ/mol)

{"substituent": "4-fluorophenyl", "molecule": "O=[N+]([O-])C1=CC1c1ccc(F)cc1", "product": "O=[N+]([O-])C1=[C]C1c1ccc(F)cc1 + [H]", "bond_dissociation_enthalpy_kj_per_mol": 459}
{"substituent": "4-nitrophenyl", "molecule": "O=[N+]([O-])C1=CC1c1ccc([N+](=O)[O-])cc1", "product": "O=[N+]([O-])C1=[C]C1c1ccc([N+](=O)[O-])cc1 + [H]", "bond_dissociation_enthalpy_kj_per_mol": 464}
{"substituent": "allyl", "molecule": "C=CCC1C=C1[N+](=O)[O-]", "product": "C=CCC1[C]=C1[N+](=O)[O-] + [H]", "bond_dissociation_enthalpy_kj_per_mol": 466}
{"substituent": "hydroxymethyl", "molecule": "O=[N+]([O-])C1=CC1CO", "product": "O=[N+]([O-])C1=[C]C1CO + [H]", "bond_dissociation_enthalpy_kj_per_mol": 469}
{"substituent": "H", "molecule": "O=[N+]([O-])C1=CC1", "product": "O=[N+]([O-])C1=[C]C1 + [H]", "bond_dissociation_enthalpy_kj_per_mol": 473}
{"substituent": "cyanomethyl", "molecule": "N#CCC1C=C1[N+](=O)[O-]", "product": "N#CCC1[C]=C1[N+](=O)[O-] + [H]", "bond_dissociation_enthalpy_kj_per_mol": 476}
{"substituent": "methylsulfonyl", "molecule": "CS(=O)(=O)C1C=C1[N+](=O)[O-]", "product": "CS(=O)(=O)C1[C]=C1[N+](=O)[O-] + [H]", "bond_dissociation_enthalpy_kj_per_mol": 488}

{"substituent": "dimethylamino", "molecule": "CN(C)c1c[nH]c(CO)n1", "product": "CN(C)C1=C[N]C(CO)=N1 + [H]", "bond_dissociation_enthalpy_kj_per_mol": 326}
{"substituent": "amino", "molecule": "Nc1c[nH]c(CO)n1", "product": "NC1=C[N]C(CO)=N1 + [H]", "bond_dissociation_enthalpy_kj_per_mol": 335}
{"substituent": "methoxy", "molecule": "COc1c[nH]c(CO)n1", "product": "COC1=C[N]C(CO)=N1 + [H]", "bond_dissociation_enthalpy_kj_per_mol": 344}
{"substituent": "methylthio", "molecule": "CSc1c[nH]c(CO)n1", "product": "CSC1=C[N]C(CO)=N1 + [H]", "bond_dissociation_enthalpy_kj_per_mol": 351}
{"substituent": "hydroxy", "molecule": "OCc1nc(O)c[nH]1", "product": "OCC1=NC(O)=C[N]1 + [H]", "bond_dissociation_enthalpy_kj_per_mol": 355}
{"substituent": "mercapto", "molecule": "OCc1nc(S)c[nH]1", "product": "OCC1=NC(S)=C[N]1 + [H]", "bond_dissociation_enthalpy_kj_per_mol": 362}
{"substituent": "acetamido", "molecule": "CC(=O)Nc1c[nH]c(CO)n1", "product": "CC(=O)NC1=C[N]C(CO)=N1 + [H]", "bond_dissociation_enthalpy_kj_per_mol": 364}
{"substituent": "phenyl", "molecule": "OCc1nc(-c2ccccc2)c[nH]1", "product": "OCC1=NC(c2ccccc2)=C[N]1 + [H]", "bond_dissociation_enthalpy_kj_per_mol": 368}
{"substituent": "vinyl", "molecule": "C=Cc1c[nH]c(CO)n1", "product": "C=CC1=C[N]C(CO)=N1 + [H]", "bond_dissociation_enthalpy_kj_per_mol": 370}
{"substituent": "cyclopropyl", "molecule": "OCc1nc(C2CC2)c[nH]1", "product": "OCC1=NC(C2CC2)=C[N]1 + [H]", "bond_dissociation_enthalpy_kj_per_mol": 370}
{"substituent": "acetoxy", "molecule": "CC(=O)Oc1c[nH]c(CO)n1", "product": "CC(=O)OC1=C[N]C(CO)=N1 + [H]", "bond_dissociation_enthalpy_kj_per_mol": 377}
{"substituent": "fluoro", "molecule": "OCc1nc(F)c[nH]1", "product": "OCC1=NC(F)=C[N]1 + [H]", "bond_dissociation_enthalpy_kj_per_mol": 377}
{"substituent": "methyl", "molecule": "Cc1c[nH]c(CO)n1", "product": "CC1=C[N]C(CO)=N1 + [H]", "bond_dissociation_enthalpy_kj_per_mol": 380}
{"substituent": "chloro", "molecule": "OCc1nc(Cl)c[nH]1", "product": "OCC1=NC(Cl)=C[N]1 + [H]", "bond_dissociation_enthalpy_kj_per_mol": 380}
{"substituent": "ethynyl", "molecule": "C#Cc1c[nH]c(CO)n1", "product": "C#CC1=C[N]C(CO)=N1 + [H]", "bond_dissociation_enthalpy_kj_per_mol": 381}
{"substituent": "bromo", "molecule": "OCc1nc(Br)c[nH]1", "product": "OCC1=NC(Br)=C[N]1 + [H]", "bond_dissociation_enthalpy_kj_per_mol": 381}
{"substituent": "ethyl", "molecule": "CCc1c[nH]c(CO)n1", "product": "CCC1=C[N]C(CO)=N1 + [H]", "bond_dissociation_enthalpy_kj_per_mol": 382}
{"substituent": "isopropyl", "molecule": "CC(C)c1c[nH]c(CO)n1", "product": "CC(C)C1=C[N]C(CO)=N1 + [H]", "bond_dissociation_enthalpy_kj_per_mol": 382}
{"substituent": "benzyl", "molecule": "OCc1nc(Cc2ccccc2)c[nH]1", "product": "OCC1=NC(Cc2ccccc2)=C[N]1 + [H]", "bond_dissociation_enthalpy_kj_per_mol": 383}
{"substituent": "aminomethyl", "molecule": "NCc1c[nH]c(CO)n1", "product": "NCC1=C[N]C(CO)=N1 + [H]", "bond_dissociation_enthalpy_kj_per_mol": 384}
{"substituent": "tert-butyl", "molecule": "CC(C)(C)c1c[nH]c(CO)n1", "product": "CC(C)(C)C1=C[N]C(CO)=N1 + [H]", "bond_dissociation_enthalpy_kj_per_mol": 384}
{"substituent": "hydroxymethyl", "molecule": "OCc1c[nH]c(CO)n1", "product": "OCC1=C[N]C(CO)=N1 + [H]", "bond_dissociation_enthalpy_kj_per_mol": 386}
{"substituent": "H", "molecule": "OCc1ncc[nH]1", "product": "OCC1=NC=C[N]1 + [H]", "bond_dissociation_enthalpy_kj_per_mol": 392}
{"substituent": "acetyl", "molecule": "CC(=O)c1c[nH]c(CO)n1", "product": "CC(=O)C1=C[N]C(CO)=N1 + [H]", "bond_dissociation_enthalpy_kj_per_mol": 400}
{"substituent": "carbamoyl", "molecule": "NC(=O)c1c[nH]c(CO)n1", "product": "NC(=O)C1=C[N]C(CO)=N1 + [H]", "bond_dissociation_enthalpy_kj_per_mol": 402}
{"substituent": "methoxycarbonyl", "molecule": "COC(=O)c1c[nH]c(CO)n1", "product": "COC(=O)C1=C[N]C(CO)=N1 + [H]", "bond_dissociation_enthalpy_kj_per_mol": 402}
{"substituent": "formyl", "molecule": "O=Cc1c[nH]c(CO)n1", "product": "O=CC1=C[N]C(CO)=N1 + [H]", "bond_dissociation_enthalpy_kj_per_mol": 404}
{"substituent": "cyano", "molecule": "N#Cc1c[nH]c(CO)n1", "product": "N#CC1=C[N]C(CO)=N1 + [H]", "bond_dissociation_enthalpy_kj_per_mol": 406}
{"substituent": "carboxy", "molecule": "O=C(O)c1c[nH]c(CO)n1", "product": "O=C(O)C1=C[N]C(CO)=N1 + [H]", "bond_dissociation_enthalpy_kj_per_mol": 410}
{"substituent": "methylsulfonyl", "molecule": "CS(=O)(=O)c1c[nH]c(CO)n1", "product": "CS(=O)(=O)C1=C[N]C(CO)=N1 + [H]", "bond_dissociation_enthalpy_kj_per_mol": 412}
{"substituent": "trifluoromethyl", "molecule": "OCc1nc(C(F)(F)F)c[nH]1", "product": "OCC1=NC(C(F)(F)F)=C[N]1 + [H]", "bond_dissociation_enthalpy_kj_per_mol": 413}
{"substituent": "nitro", "molecule": "O=[N+]([O-])c1c[nH]c(CO)n1", "product": "O=[N+]([O-])C1=C[N]C(CO)=N1 + [H]", "bond_dissociation_enthalpy_kj_per_mol": 415}

{"substituent": "H", "molecule": "CS(=O)(=O)NCC(N)=O", "product": "CS([NH])(=O)=O + [CH2]C(N)=O", "bond_dissociation_enthalpy_kj_per_mol": 357}
{"substituent": "methyl", "molecule": "CCS(=O)(=O)NCC(N)=O", "product": "CCS([NH])(=O)=O + [CH2]C(N)=O", "bond_dissociation_enthalpy_kj_per_mol": 357}
{"substituent": "amino", "molecule": "NCS(=O)(=O)NCC(N)=O", "product": "[NH]S(=O)(=O)CN + [CH2]C(N)=O", "bond_dissociation_enthalpy_kj_per_mol": 358}
{"substituent": "ethyl", "molecule": "CCCS(=O)(=O)NCC(N)=O", "product": "CCCS([NH])(=O)=O + [CH2]C(N)=O", "bond_dissociation_enthalpy_kj_per_mol": 358}
{"substituent": "isopropyl", "molecule": "CC(C)CS(=O)(=O)NCC(N)=O", "product": "CC(C)CS([NH])(=O)=O + [CH2]C(N)=O", "bond_dissociation_enthalpy_kj_per_mol": 359}
{"substituent": "tert-butyl", "molecule": "CC(C)(C)CS(=O)(=O)NCC(N)=O", "product": "CC(C)(C)CS([NH])(=O)=O + [CH2]C(N)=O", "bond_dissociation_enthalpy_kj_per_mol": 359}
{"substituent": "cyclopropyl", "molecule": "NC(=O)CNS(=O)(=O)CC1CC1", "product": "[CH2]C(N)=O + [NH]S(=O)(=O)CC1CC1", "bond_dissociation_enthalpy_kj_per_mol": 359}
{"substituent": "vinyl", "molecule": "C=CCS(=O)(=O)NCC(N)=O", "product": "C=CCS([NH])(=O)=O + [CH2]C(N)=O", "bond_dissociation_enthalpy_kj_per_mol": 361}
{"substituent": "mercapto", "molecule": "NC(=O)CNS(=O)(=O)CS", "product": "[CH2]C(N)=O + [NH]S(=O)(=O)CS", "bond_dissociation_enthalpy_kj_per_mol": 365}
{"substituent": "aminomethyl", "molecule": "NCCS(=O)(=O)NCC(N)=O", "product": "[NH]S(=O)(=O)CCN + [CH2]C(N)=O", "bond_dissociation_enthalpy_kj_per_mol": 366}
{"substituent": "phenyl", "molecule": "NC(=O)CNS(=O)(=O)Cc1ccccc1", "product": "[CH2]C(N)=O + [NH]S(=O)(=O)Cc1ccccc1", "bond_dissociation_enthalpy_kj_per_mol": 366}
{"substituent": "ethynyl", "molecule": "C#CCS(=O)(=O)NCC(N)=O", "product": "C#CCS([NH])(=O)=O + [CH2]C(N)=O", "bond_dissociation_enthalpy_kj_per_mol": 366}
{"substituent": "benzyl", "molecule": "NC(=O)CNS(=O)(=O)CCc1ccccc1", "product": "[CH2]C(N)=O + [NH]S(=O)(=O)CCc1ccccc1", "bond_dissociation_enthalpy_kj_per_mol": 367}
{"substituent": "bromo", "molecule": "NC(=O)CNS(=O)(=O)CBr", "product": "[CH2]C(N)=O + [NH]S(=O)(=O)CBr", "bond_dissociation_enthalpy_kj_per_mol": 367}
{"substituent": "formyl", "molecule": "NC(=O)CNS(=O)(=O)CC=O", "product": "[CH2]C(N)=O + [NH]S(=O)(=O)CC=O", "bond_dissociation_enthalpy_kj_per_mol": 368}
{"substituent": "methoxy", "molecule": "COCS(=O)(=O)NCC(N)=O", "product": "COCS([NH])(=O)=O + [CH2]C(N)=O", "bond_dissociation_enthalpy_kj_per_mol": 368}
{"substituent": "chloro", "molecule": "NC(=O)CNS(=O)(=O)CCl", "product": "[CH2]C(N)=O + [NH]S(=O)(=O)CCl", "bond_dissociation_enthalpy_kj_per_mol": 368}
{"substituent": "trifluoromethyl", "molecule": "NC(=O)CNS(=O)(=O)CC(F)(F)F", "product": "[CH2]C(N)=O + [NH]S(=O)(=O)CC(F)(F)F", "bond_dissociation_enthalpy_kj_per_mol": 369}
{"substituent": "acetoxy", "molecule": "CC(=O)OCS(=O)(=O)NCC(N)=O", "product": "CC(=O)OCS([NH])(=O)=O + [CH2]C(N)=O", "bond_dissociation_enthalpy_kj_per_mol": 369}
{"substituent": "hydroxymethyl", "molecule": "NC(=O)CNS(=O)(=O)CCO", "product": "[CH2]C(N)=O + [NH]S(=O)(=O)CCO", "bond_dissociation_enthalpy_kj_per_mol": 370}
{"substituent": "dimethylamino", "molecule": "CN(C)CS(=O)(=O)NCC(N)=O", "product": "CN(C)CS([NH])(=O)=O + [CH2]C(N)=O", "bond_dissociation_enthalpy_kj_per_mol": 371}
{"substituent": "methoxycarbonyl", "molecule": "COC(=O)CS(=O)(=O)NCC(N)=O", "product": "COC(=O)CS([NH])(=O)=O + [CH2]C(N)=O", "bond_dissociation_enthalpy_kj_per_mol": 372}
{"substituent": "methylthio", "molecule": "CSCS(=O)(=O)NCC(N)=O", "product": "CSCS([NH])(=O)=O + [CH2]C(N)=O", "bond_dissociation_enthalpy_kj_per_mol": 373}
{"substituent": "carboxy", "molecule": "NC(=O)CNS(=O)(=O)CC(=O)O", "product": "[CH2]C(N)=O + [NH]S(=O)(=O)CC(=O)O", "bond_dissociation_enthalpy_kj_per_mol": 374}
{"substituent": "hydroxy", "molecule": "NC(=O)CNS(=O)(=O)CO", "product": "[CH2]C(N)=O + [NH]S(=O)(=O)CO", "bond_dissociation_enthalpy_kj_per_mol": 375}
{"substituent": "acetyl", "molecule": "CC(=O)CS(=O)(=O)NCC(N)=O", "product": "CC(=O)CS([NH])(=O)=O + [CH2]C(N)=O", "bond_dissociation_enthalpy_kj_per_mol": 375}
{"substituent": "fluoro", "molecule": "NC(=O)CNS(=O)(=O)CF", "product": "[CH2]C(N)=O + [NH]S(=O)(=O)CF", "bond_dissociation_enthalpy_kj_per_mol": 376}
{"substituent": "methylsulfonyl", "molecule": "CS(=O)(=O)CS(=O)(=O)NCC(N)=O", "product": "CS(=O)(=O)CS([NH])(=O)=O + [CH2]C(N)=O", "bond_dissociation_enthalpy_kj_per_mol": 376}
{"substituent": "carbamoyl", "molecule": "NC(=O)CNS(=O)(=O)CC(N)=O", "product": "[CH2]C(N)=O + [NH]S(=O)(=O)CC(N)=O", "bond_dissociation_enthalpy_kj_per_mol": 376}
{"substituent": "acetamido", "molecule": "CC(=O)NCS(=O)(=O)NCC(N)=O", "product": "CC(=O)NCS([NH])(=O)=O + [CH2]C(N)=O", "bond_dissociation_enthalpy_kj_per_mol": 376}
{"substituent": "cyano", "molecule": "N#CCS(=O)(=O)NCC(N)=O", "product": "N#CCS([NH])(=O)=O + [CH2]C(N)=O", "bond_dissociation_enthalpy_kj_per_mol": 378}
{"substituent": "nitro", "molecule": "NC(=O)CNS(=O)(=O)C[N+](=O)[O-]", "product": "[CH2]C(N)=O + [NH]S(=O)(=O)C[N+](=O)[O-]", "bond_dissociation_enthalpy_kj_per_mol": 382}